Calculated bonds broken and formed (isolated molecules, 298.15 K, bond dissociation enthalpies in kcal/mol, ±0.5 kcal/mol)

C[Si](C)(C)C(O)CO + ClCl (chlorine) -> C[Si](C)(C)C(O)Cl + OCCl
Broken: C-C in C[Si](C)(C)C(O)CO 79.5, Cl-Cl in ClCl (chlorine) 57.8
Formed: C-Cl in C[Si](C)(C)C(O)Cl 79.5, C-Cl in OCCl 83.2
ΔH = 137.3 - 162.7 = -25.4 kcal/mol